Enthalpies of isomers (computed, isolated molecules, 298.15 K, ±0.2 kcal/mol)

C7H11FO2:

| isomer | ΔH relative to the lowest isomer listed (kcal/mol) |
| --- | --- |
| COC(=O)[C@@H]1CC[C@H]1CF | 0.0 |
| COC(=O)[C@@H]1CC[C@@H]1CF | 1.0 |

C8H13NO:

| isomer | ΔH relative to the lowest isomer listed (kcal/mol) |
| --- | --- |
| C#CC/C(=N\CCC)OC | 0.0 |
| C#CC/C(=N/CCC)OC | 4.1 |